# Reaction enthalpies from bond strengths, computed (isolated molecules, 298.15 K, bond dissociation enthalpies in kcal/mol, ±0.5 kcal/mol)

C#Cn1nccn1 + hydrogen peroxide (OO) → C#Cn1ncc(O)n1 + water (O): ΔH -67.3 kcal/mol
  broken: C-H in C#Cn1nccn1 119.8, O-O in hydrogen peroxide (OO) 50.1
  formed: C-O in C#Cn1ncc(O)n1 118.6, H-O in water (O) 118.6